**Electron affinities of radicals, calculated (isolated molecules, 298.15 K, ±0.02 eV)**

radical,anion,electron affinity (eV)
C=CCCC([O])=CN(C)C,C=CCCC([O-])=CN(C)C,1.291
C=CCCC([NH])c1ccco1,C=CCCC([NH-])c1ccco1,1.300
[CH2]C(=O)Nc1cccnc1CO,[CH2-]C(=O)Nc1cccnc1CO,2.231
O=C([CH]C1CCC1)C(=O)C[SiH3],O=C([CH-]C1CCC1)C(=O)C[SiH3],2.340
O=C([CH][SiH3])C(=O)CC1CCC1,O=C([CH-][SiH3])C(=O)CC1CCC1,2.798
O=CCC(=O)C=C[CH]C(=O)O,O=CCC(=O)C=C[CH-]C(=O)O,2.892
O=C[CH]C(=O)C=CCC(=O)O,O=C[CH-]C(=O)C=CCC(=O)O,3.073
CC(=O)[N]c1cccnc1CO,CC(=O)[N-]c1cccnc1CO,3.130
[O]C(=O)CC=CC(=O)CC=O,O=CCC(=O)C=CCC(=O)[O-],4.066